Tautomeric equilibria (computed, isolated molecules, 298.15 K, from a machine-learned potential, ±0.02 eV):

tautomer A: tautomer B | ΔH (A to B) (eV) | ΔG (A to B) (eV)
- C=C(C)CC(=O)OP(=O)(O)O: C=C(C)C=C(O)OP(=O)(O)O | 0.834 | 0.833